A distorted molecule, computed positions (Å) and forces (eV/Å, ±0.009). Atoms in the order of the SMILES, hydrogens last

C#CCN(C)C(=O)CCO

Energy above the relaxed shape: 7.527 eV

21
positions, forces
C 2.197 0.705 3.181 -24.106 -18.894 -16.658
C 1.059 0.220 2.643 8.773 3.169 3.819
C -0.022 -0.520 2.022 -0.183 9.171 -1.958
N 0.000 -0.526 0.619 10.265 -10.953 7.295
C 1.130 -1.448 0.244 2.200 -0.581 2.255
C -0.570 0.095 -0.179 -9.481 12.173 -8.625
O -1.444 1.028 0.165 1.688 -2.475 -0.376
C -0.330 0.079 -1.690 4.160 -0.504 0.083
C -1.013 1.158 -2.510 -2.398 0.173 6.431
O -2.432 0.984 -2.404 -0.086 0.115 0.014
H 2.683 1.181 3.578 16.121 15.572 12.934
H -0.248 -1.305 2.463 -1.352 -7.861 3.348
H -0.863 0.100 2.230 -1.062 0.782 0.401
H 2.211 -0.957 0.356 -2.561 -0.671 -0.463
H 0.971 -1.882 -0.690 -0.030 -0.186 -1.718
H 1.208 -2.391 0.938 -0.602 2.011 -0.824
H -0.594 -0.928 -2.009 -0.144 0.100 -0.549
H 0.910 0.160 -1.920 -3.145 -0.242 0.733
H -0.780 2.179 -2.252 0.638 0.124 0.018
H -0.962 0.905 -3.418 1.880 -1.185 -7.190
H -2.554 1.046 -1.465 -0.574 0.161 1.030